Geometry (calculated, gas phase, Å, at the energy minimum)

13
C5H6O2
H 1.2803 -0.1429 -1.5369
C 1.0801 -0.6451 0.6233
O -1.0264 2.3156 0.2262
H -1.1658 -1.7309 -0.5293
C 0.3371 0.3953 0.3930
H -0.0986 -2.2471 -1.8402
H -0.5549 2.6081 2.4351
H -1.1369 -0.8383 -2.0516
C -0.5206 -1.3790 -1.3336
O -0.0779 1.8027 2.1981
H 1.6439 -1.2424 1.3154
C -0.3303 1.5926 0.8909
C 0.5700 -0.4887 -0.7903
SMILES: C[C@@H]1C=C1C(=O)O

14
C5H7NO
C -0.2992 0.6768 -0.3856
C -0.6350 -0.7859 -0.5161
H -0.6962 0.4968 -2.6298
H 1.3859 -1.4718 -0.7819
O 0.2855 2.9171 0.0933
C -0.5854 0.2769 -1.5847
H 0.1642 -2.7242 -1.0241
H 0.0950 0.4682 2.0792
H 0.5635 -2.1927 0.6043
H 0.5370 2.1039 2.4651
C 0.4302 -1.8536 -0.4242
N 0.2658 1.4119 1.7919
C 0.1081 1.7850 0.4951
H -1.6194 -1.1086 -0.1825
SMILES: C[C@@H]1C=C1C(N)=O

20
C8H12
H -1.7522 0.4228 -2.2825
C -0.2515 -0.5965 -0.9207
H 1.4318 0.6883 -0.3988
C -1.0211 -1.5597 1.4664
H -0.3838 -1.5109 -1.5000
C -0.6985 -0.1321 1.8233
H 0.5404 0.2692 -3.3039
C -0.6241 -0.8135 0.4818
H -1.3353 -2.5177 1.8380
C 0.4873 0.8213 -2.3667
C 1.1383 0.0281 -1.2144
H 1.3604 -0.4681 2.3419
H 0.8209 1.8422 -2.5358
C 0.5527 0.2184 2.5975
C -0.8733 0.6101 -1.6700
H 1.9560 -0.6517 -1.4418
H -1.0851 1.4167 -0.9683
H 0.8867 1.2335 2.3760
H -1.5331 0.5441 2.0044
H 0.3832 0.1554 3.6736
SMILES: C[C@@H]1C=C1C1CCC1

15
C6H8O
H 2.1689 1.5044 0.0367
C -0.1225 0.4771 -1.7817
O 0.7642 1.6540 1.6187
C 0.2657 0.6488 -0.5555
H -1.9515 0.6900 -0.5254
C 1.3314 0.3534 1.7144
H -2.1479 -1.8085 -1.0710
C 1.2675 1.0443 0.4213
C -1.3526 -1.4188 -0.4345
H 2.2786 0.2995 2.2352
H 0.0813 0.5319 -2.8347
H -1.6550 -1.5739 0.6023
C -1.0981 0.0438 -0.7174
H -0.4524 -2.0053 -0.6198
H 0.6225 -0.4408 1.9115
SMILES: C[C@@H]1C=C1[C@@H]1CO1